# Electron affinities of radicals, calculated (isolated molecules, 298.15 K, ±0.5 kcal/mol)

radical	anion	electron affinity (kcal/mol)
C[CH]C(=O)OCC(N)=O	C[CH-]C(=O)OCC(N)=O	49.3
CCC(=O)O[CH]C(N)=O	CCC(=O)O[CH-]C(N)=O	38.3
CCC(=O)OCC([NH])=O	CCC(=O)OCC([NH-])=O	72.9